**Heats of reaction (calculated, gas phase, 298.15 K, from a machine-learned potential, ±0.8 kcal/mol)**

| reaction | type | heat of reaction (kcal/mol) |
| --- | --- | --- |
| CCc1ccc2c(C(C)C)c[nH]c2c1 + O[N+](=O)[O-] = CCc1cc2[nH]cc(C(C)C)c2cc1[N+](=O)[O-] + O | nitration of the aromatic ring with nitric acid | -29.5 |
| CCc1ccc2c(C(C)C)c[nH]c2c1 + ClCl = CCc1ccc2c(C(C)CCl)c[nH]c2c1 + Cl | chlorination of a saturated carbon | -29.7 |
| CCc1ccc2c(C(C)C)c[nH]c2c1 + C = CC + CCc1ccc2c(CC)c[nH]c2c1 | exchange of groups with methane | 4.2 |
| CCc1ccc2c(C(C)C)c[nH]c2c1 + ClCl = CCc1cc2[nH]cc(C(C)C)c2cc1Cl + Cl | chlorination of the aromatic ring | -30.0 |
| CCc1ccc2c(C(C)C)c[nH]c2c1 + C = CC + Cc1ccc2c(C(C)C)c[nH]c2c1 | exchange of groups with methane | 3.1 |
| CCc1ccc2c(C(C)C)c[nH]c2c1 + O[N+](=O)[O-] = CCc1ccc2c(C(C)C)c([N+](=O)[O-])[nH]c2c1 + O | nitration of the aromatic ring with nitric acid | -30.0 |
| CCc1ccc2c(C(C)C)c[nH]c2c1 + ClCl = CC(C)c1c[nH]c2cc(C(C)Cl)ccc12 + Cl | chlorination of a saturated carbon | -30.2 |
| CCc1ccc2c(C(C)C)c[nH]c2c1 + ClCl = CCc1ccc2c(C(C)C)c(Cl)[nH]c2c1 + Cl | chlorination of the aromatic ring | -28.1 |
| CCc1ccc2c(C3CC3)c[nH]c2c1 + O[N+](=O)[O-] = CCc1cc2[nH]cc(C3CC3)c2cc1[N+](=O)[O-] + O | nitration of the aromatic ring with nitric acid | -29.7 |
| CCc1ccc2c(C3CC3)c[nH]c2c1 + [H][H] = CCCc1c[nH]c2cc(CC)ccc12 | opening of the three-membered ring with hydrogen | -36.2 |
| CCc1ccc2c(C3CC3)c[nH]c2c1 + ClCl = CC(Cl)c1ccc2c(C3CC3)c[nH]c2c1 + Cl | chlorination of a saturated carbon | -30.7 |
| CCc1ccc2c(C3CC3)c[nH]c2c1 + C = CC + Cc1ccc2c(C3CC3)c[nH]c2c1 | exchange of groups with methane | 2.6 |
| CCc1ccc2c(C3CC3)c[nH]c2c1 + O[N+](=O)[O-] = CCc1ccc2c(C3CC3)c[nH]c2c1[N+](=O)[O-] + O | nitration of the aromatic ring with nitric acid | -31.7 |
| CCc1ccc2c(C3CC3)c[nH]c2c1 + [H][H] = CCc1ccc2c(C(C)C)c[nH]c2c1 | opening of the three-membered ring with hydrogen | -37.3 |
| CCc1ccc2c(C3CC3)c[nH]c2c1 + ClCl = CCc1cc(Cl)c2c(C3CC3)c[nH]c2c1 + Cl | chlorination of the aromatic ring | -29.7 |
| CCc1ccc2c(C3CC3)c[nH]c2c1 + ClCl = CCc1ccc2c(C3(Cl)CC3)c[nH]c2c1 + Cl | chlorination of a saturated carbon | -29.7 |
| CCc1ccc2c(CN)c[nH]c2c1 + C = CCc1ccc2c(C)c[nH]c2c1 + CN | exchange of groups with methane | 4.1 |
| CCc1ccc2c(CN)c[nH]c2c1 + ClCl = CCc1cc2[nH]cc(CN)c2cc1Cl + Cl | chlorination of the aromatic ring | -29.8 |
| CCc1ccc2c(CN)c[nH]c2c1 + ClCl = CCc1ccc2c(CN)c(Cl)[nH]c2c1 + Cl | chlorination of the aromatic ring | -28.4 |
| CCc1ccc2c(CN)c[nH]c2c1 + ClCl = NCc1c[nH]c2cc(CCCl)ccc12 + Cl | chlorination of a saturated carbon | -29.3 |
| CCc1ccc2c(CN)c[nH]c2c1 + O[N+](=O)[O-] = CCc1ccc2c(CN)c([N+](=O)[O-])[nH]c2c1 + O | nitration of the aromatic ring with nitric acid | -31.5 |
| CCc1ccc2c(CN)c[nH]c2c1 + ClCl = CC(Cl)c1ccc2c(CN)c[nH]c2c1 + Cl | chlorination of a saturated carbon | -30.6 |
| CCc1ccc2c(CN)c[nH]c2c1 + O[N+](=O)[O-] = CCc1cc2[nH]cc(CN)c2cc1[N+](=O)[O-] + O | nitration of the aromatic ring with nitric acid | -29.4 |
| CCc1ccc2c(CN)c[nH]c2c1 + C = CC + Cc1ccc2c(CN)c[nH]c2c1 | exchange of groups with methane | 2.6 |
| CCc1ccc2c(CO)c[nH]c2c1 + O[N+](=O)[O-] = CCc1cc2[nH]cc(CO)c2cc1[N+](=O)[O-] + O | nitration of the aromatic ring with nitric acid | -29.2 |
| CCc1ccc2c(CO)c[nH]c2c1 + ClCl = OCc1c[nH]c2cc(CCCl)ccc12 + Cl | chlorination of a saturated carbon | -29.2 |
| CCc1ccc2c(CO)c[nH]c2c1 + O[N+](=O)[O-] = CCc1cc([N+](=O)[O-])c2c(CO)c[nH]c2c1 + O | nitration of the aromatic ring with nitric acid | -30.3 |
| CCc1ccc2c(CO)c[nH]c2c1 = CCc1ccc2c(C=O)c[nH]c2c1 + [H][H] | loss of hydrogen from the alcohol | 11.9 |
| CCc1ccc2c(CO)c[nH]c2c1 + ClCl = CC(Cl)c1ccc2c(CO)c[nH]c2c1 + Cl | chlorination of a saturated carbon | -30.4 |
| CCc1ccc2c(CO)c[nH]c2c1 + C = CCc1ccc2c(C)c[nH]c2c1 + CO | exchange of groups with methane | 5.3 |
| CCc1ccc2c(CO)c[nH]c2c1 + ClCl = CCc1ccc2c(CO)c(Cl)[nH]c2c1 + Cl | chlorination of the aromatic ring | -28.0 |
| CCc1ccc2c(CO)c[nH]c2c1 + ClCl = CCc1cc2[nH]cc(CO)c2cc1Cl + Cl | chlorination of the aromatic ring | -29.6 |
| CCc1ccc2c(Cl)c[nH]c2c1 + ClCl = CCc1ccc2c(Cl)c(Cl)[nH]c2c1 + Cl | chlorination of the aromatic ring | -27.0 |
| CCc1ccc2c(Cl)c[nH]c2c1 + O[N+](=O)[O-] = CCc1ccc2c(Cl)c([N+](=O)[O-])[nH]c2c1 + O | nitration of the aromatic ring with nitric acid | -27.4 |
| CCc1ccc2c(Cl)c[nH]c2c1 + ClCl = CC(Cl)c1ccc2c(Cl)c[nH]c2c1 + Cl | chlorination of a saturated carbon | -30.3 |
| CCc1ccc2c(Cl)c[nH]c2c1 + ClCl = ClCCc1ccc2c(Cl)c[nH]c2c1 + Cl | chlorination of a saturated carbon | -29.1 |
| CCc1ccc2c(Cl)c[nH]c2c1 + ClCl = CCc1ccc2c(Cl)c[nH]c2c1Cl + Cl | chlorination of the aromatic ring | -30.9 |
| CCc1ccc2c(Cl)c[nH]c2c1 + O[N+](=O)[O-] = CCc1ccc2c(Cl)c[nH]c2c1[N+](=O)[O-] + O | nitration of the aromatic ring with nitric acid | -30.8 |
| CCc1ccc2c(Cl)c[nH]c2c1 + C = CC + Cc1ccc2c(Cl)c[nH]c2c1 | exchange of groups with methane | 2.5 |
| CCc1ccc2c(F)c[nH]c2c1 + O[N+](=O)[O-] = CCc1ccc2c(F)c[nH]c2c1[N+](=O)[O-] + O | nitration of the aromatic ring with nitric acid | -30.8 |
| CCc1ccc2c(F)c[nH]c2c1 + ClCl = Fc1c[nH]c2cc(CCCl)ccc12 + Cl | chlorination of a saturated carbon | -29.0 |
| CCc1ccc2c(F)c[nH]c2c1 + ClCl = CCc1ccc2c(F)c(Cl)[nH]c2c1 + Cl | chlorination of the aromatic ring | -26.1 |
| CCc1ccc2c(F)c[nH]c2c1 + O[N+](=O)[O-] = CCc1ccc2c(F)c([N+](=O)[O-])[nH]c2c1 + O | nitration of the aromatic ring with nitric acid | -27.4 |
| CCc1ccc2c(F)c[nH]c2c1 + ClCl = CCc1cc2[nH]cc(F)c2cc1Cl + Cl | chlorination of the aromatic ring | -29.3 |
| CCc1ccc2c(F)c[nH]c2c1 + ClCl = CC(Cl)c1ccc2c(F)c[nH]c2c1 + Cl | chlorination of a saturated carbon | -30.3 |
| CCc1ccc2c(F)c[nH]c2c1 + C = CC + Cc1ccc2c(F)c[nH]c2c1 | exchange of groups with methane | 2.6 |
| CCc1ccc2c(N)c[nH]c2c1 + ClCl = Nc1c[nH]c2cc(CCCl)ccc12 + Cl | chlorination of a saturated carbon | -29.4 |
| CCc1ccc2c(N)c[nH]c2c1 + ClCl = CCc1cc2[nH]cc(N)c2cc1Cl + Cl | chlorination of the aromatic ring | -29.8 |
| CCc1ccc2c(N)c[nH]c2c1 + O[N+](=O)[O-] = CCc1cc2[nH]cc(N)c2cc1[N+](=O)[O-] + O | nitration of the aromatic ring with nitric acid | -30.0 |
| CCc1ccc2c(N)c[nH]c2c1 + ClCl = CCc1ccc2c(N)c(Cl)[nH]c2c1 + Cl | chlorination of the aromatic ring | -28.9 |
| CCc1ccc2c(N)c[nH]c2c1 + ClCl = CC(Cl)c1ccc2c(N)c[nH]c2c1 + Cl | chlorination of a saturated carbon | -30.6 |
| CCc1ccc2c(N)c[nH]c2c1 + O[N+](=O)[O-] = CCc1cc([N+](=O)[O-])c2c(N)c[nH]c2c1 + O | nitration of the aromatic ring with nitric acid | -31.1 |
| CCc1ccc2c(N)c[nH]c2c1 + C = CC + Cc1ccc2c(N)c[nH]c2c1 | exchange of groups with methane | 2.6 |
| CCc1ccc2c(NC(C)=O)c[nH]c2c1 + C = CC + CC(=O)Nc1c[nH]c2cc(C)ccc12 | exchange of groups with methane | 2.6 |
| CCc1ccc2c(NC(C)=O)c[nH]c2c1 + ClCl = CC(=O)Nc1c[nH]c2cc(C(C)Cl)ccc12 + Cl | chlorination of a saturated carbon | -30.5 |
| CCc1ccc2c(NC(C)=O)c[nH]c2c1 + ClCl = CCc1ccc2c(NC(C)=O)c[nH]c2c1Cl + Cl | chlorination of the aromatic ring | -30.9 |
| CCc1ccc2c(NC(C)=O)c[nH]c2c1 + O = CC(=O)O + CCc1ccc2c(N)c[nH]c2c1 | hydrolysis of the C(=O)-N bond | 5.7 |
| CCc1ccc2c(NC(C)=O)c[nH]c2c1 + ClCl = CCc1cc(Cl)c2c(NC(C)=O)c[nH]c2c1 + Cl | chlorination of the aromatic ring | -31.2 |
| CCc1ccc2c(NC(C)=O)c[nH]c2c1 + O[N+](=O)[O-] = CCc1ccc2c(NC(C)=O)c([N+](=O)[O-])[nH]c2c1 + O | nitration of the aromatic ring with nitric acid | -31.3 |
| CCc1ccc2c(NC(C)=O)c[nH]c2c1 + O[N+](=O)[O-] = CCc1cc([N+](=O)[O-])c2c(NC(C)=O)c[nH]c2c1 + O | nitration of the aromatic ring with nitric acid | -32.1 |
| CCc1ccc2c(NC(C)=O)c[nH]c2c1 + C = CC + CCc1ccc2c(NC=O)c[nH]c2c1 | exchange of groups with methane | 8.7 |